## Calculated conformers of CC#CC[C@@H](S)CN (isolated molecules, atoms numbered as in the SMILES, hydrogens last, ±0.4 kJ/mol)

conformer,shape,energy above the lowest (kJ/mol)
1,C3-C4-C5-S6 179°; C4-C5-S6-H15 77°; C4-C5-C7-N8 -58°; C5-C7-N8-H18 85°,0.0
2,C3-C4-C5-S6 -69°; C4-C5-S6-H15 58°; C4-C5-C7-N8 55°; C5-C7-N8-H18 -83°,0.3
3,C3-C4-C5-S6 171°; C4-C5-S6-H15 56°; C4-C5-C7-N8 -66°; C5-C7-N8-H18 -85°,0.9
4,C3-C4-C5-S6 172°; C4-C5-S6-H15 62°; C4-C5-C7-N8 175°; C5-C7-N8-H18 -66°,1.9
5,C3-C4-C5-S6 -68°; C4-C5-S6-H15 58°; C4-C5-C7-N8 56°; C5-C7-N8-H18 -65°,2.1